Calculated reaction energies (isolated molecules, 298.15 K, from a machine-learned potential, ±0.03 eV):

reaction                                                                                          type                                             ΔH (eV)  Gibbs energy of reaction (eV)
OCc1cnccc1Br + nitric acid, O[N+](=O)[O-] -> O=[N+]([O-])c1cncc(CO)c1Br + water, O                nitration of the aromatic ring with nitric acid  -0.928   -0.870
OCc1cnccc1Br + hydrogen chloride, Cl -> OCc1cnccc1Cl + hydrogen bromide, Br                       exchange of bromine for chlorine                 0.046    0.044
OCc1cnccc1Br + nitric acid, O[N+](=O)[O-] -> O=[N+]([O-])c1cc(Br)c(CO)cn1 + water, O              nitration of the aromatic ring with nitric acid  -1.188   -1.140
OCc1cnccc1Br + chlorine, ClCl -> OC(Cl)c1cnccc1Br + hydrogen chloride, Cl                         chlorination of a saturated carbon               -1.355   -1.327
OCc1cnccc1Br + chlorine, ClCl -> OCc1cncc(Cl)c1Br + hydrogen chloride, Cl                         chlorination of the aromatic ring                -1.152   -1.127
OCc1cnccc1Br + methane, C -> methanol, CO + Cc1cnccc1Br                                           exchange of groups with methane                  0.164    0.068
OCc1cnccc1Br + chlorine, ClCl -> OCc1cnc(Cl)cc1Br + hydrogen chloride, Cl                         chlorination of the aromatic ring                -1.298   -1.279
OCc1cnccc1Br -> O=Cc1cnccc1Br + hydrogen, [H][H]                                                  loss of hydrogen from the alcohol                0.761    0.373
OCc1cnccc1Cl + chlorine, ClCl -> OCc1cncc(Cl)c1Cl + hydrogen chloride, Cl                         chlorination of the aromatic ring                -1.149   -1.125
OCc1cnccc1Cl + chlorine, ClCl -> OC(Cl)c1cnccc1Cl + hydrogen chloride, Cl                         chlorination of a saturated carbon               -1.359   -1.332
OCc1cnccc1Cl + nitric acid, O[N+](=O)[O-] -> O=[N+]([O-])c1nccc(Cl)c1CO + water, O                nitration of the aromatic ring with nitric acid  -1.151   -1.079
OCc1cnccc1Cl + chlorine, ClCl -> OCc1c(Cl)ccnc1Cl + hydrogen chloride, Cl                         chlorination of the aromatic ring                -1.251   -1.229
OCc1cnccc1Cl + methane, C -> methanol, CO + Cc1cnccc1Cl                                           exchange of groups with methane                  0.159    0.064
OCc1cnccc1Cl + nitric acid, O[N+](=O)[O-] -> O=[N+]([O-])c1cncc(CO)c1Cl + water, O                nitration of the aromatic ring with nitric acid  -0.928   -0.881
OCc1cnccc1Cl -> O=Cc1cnccc1Cl + hydrogen, [H][H]                                                  loss of hydrogen from the alcohol                0.756    0.371
OCc1cnccc1F -> O=Cc1cnccc1F + hydrogen, [H][H]                                                    loss of hydrogen from the alcohol                0.704    0.339
OCc1cnccc1F + chlorine, ClCl -> OC(Cl)c1cnccc1F + hydrogen chloride, Cl                           chlorination of a saturated carbon               -1.393   -1.346
OCc1cnccc1F + nitric acid, O[N+](=O)[O-] -> O=[N+]([O-])c1cncc(CO)c1F + water, O                  nitration of the aromatic ring with nitric acid  -0.941   -0.885
OCc1cnccc1F + chlorine, ClCl -> OCc1c(F)ccnc1Cl + hydrogen chloride, Cl                           chlorination of the aromatic ring                -1.344   -1.298
OCc1cnccc1F + methane, C -> methanol, CO + Cc1cnccc1F                                             exchange of groups with methane                  0.126    0.038
OCc1cnccc1F + chlorine, ClCl -> OCc1cnc(Cl)cc1F + hydrogen chloride, Cl                           chlorination of the aromatic ring                -1.310   -1.292
OCc1cnccc1F + nitric acid, O[N+](=O)[O-] -> O=[N+]([O-])c1cc(F)c(CO)cn1 + water, O                nitration of the aromatic ring with nitric acid  -1.216   -1.160
OCc1cnccc1S + chlorine, ClCl -> OCc1c(S)ccnc1Cl + hydrogen chloride, Cl                           chlorination of the aromatic ring                -1.286   -1.266
OCc1cnccc1S + chlorine, ClCl -> OCc1cnc(Cl)cc1S + hydrogen chloride, Cl                           chlorination of the aromatic ring                -1.323   -1.302
OCc1cnccc1S + nitric acid, O[N+](=O)[O-] -> O=[N+]([O-])c1cncc(CO)c1S + water, O                  nitration of the aromatic ring with nitric acid  -1.036   -0.990
OCc1cnccc1S -> O=Cc1cnccc1S + hydrogen, [H][H]                                                    loss of hydrogen from the alcohol                0.642    0.277
OCc1cnccc1S + chlorine, ClCl -> OC(Cl)c1cnccc1S + hydrogen chloride, Cl                           chlorination of a saturated carbon               -1.316   -1.303
OCc1cnccc1S + nitric acid, O[N+](=O)[O-] -> O=[N+]([O-])c1nccc(S)c1CO + water, O                  nitration of the aromatic ring with nitric acid  -1.186   -1.124
OCc1cnccc1S + methane, C -> methanol, CO + Cc1cnccc1S                                             exchange of groups with methane                  0.244    0.121
Oc1ccncc1-c1ccccc1 + chlorine, ClCl -> Oc1ccncc1-c1ccccc1Cl + hydrogen chloride, Cl               chlorination of the aromatic ring                -1.223   -1.198
Oc1ccncc1-c1ccccc1 + nitric acid, O[N+](=O)[O-] -> O=[N+]([O-])c1cc(O)c(-c2ccccc2)cn1 + water, O  nitration of the aromatic ring with nitric acid  -1.246   -1.186
Oc1ccncc1-c1ccccc1 + nitric acid, O[N+](=O)[O-] -> O=[N+]([O-])c1nccc(O)c1-c1ccccc1 + water, O    nitration of the aromatic ring with nitric acid  -1.131   -1.090
Oc1ccncc1-c1ccccc1 + chlorine, ClCl -> Oc1cc(Cl)ncc1-c1ccccc1 + hydrogen chloride, Cl             chlorination of the aromatic ring                -1.331   -1.308
Oc1ccncc1Br + nitric acid, O[N+](=O)[O-] -> O=[N+]([O-])c1nccc(O)c1Br + water, O                  nitration of the aromatic ring with nitric acid  -1.015   -0.968
Oc1ccncc1Br + nitric acid, O[N+](=O)[O-] -> O=[N+]([O-])c1cncc(Br)c1O + water, O                  nitration of the aromatic ring with nitric acid  -1.193   -1.120
Oc1ccncc1Br + chlorine, ClCl -> Oc1ccnc(Cl)c1Br + hydrogen chloride, Cl                           chlorination of the aromatic ring                -1.256   -1.229
Oc1ccncc1Br + hydrogen chloride, Cl -> Oc1ccncc1Cl + hydrogen bromide, Br                         exchange of bromine for chlorine                 0.065    0.064
Oc1ccncc1Br + chlorine, ClCl -> Oc1c(Cl)cncc1Br + hydrogen chloride, Cl                           chlorination of the aromatic ring                -1.138   -1.116